**Reaction thermochemistry, computed (gas phase, 298.15 K, ±0.03 to 0.06 eV)**

| reaction | type | heat of reaction (eV) | ΔG (eV) | log10 K |
| --- | --- | --- | --- | --- |
| O=C1OC(O)CC1C1CC1 -> O=C1CC(C2CC2)C(=O)O1 + hydrogen, [H][H] | loss of hydrogen from the alcohol | 0.417 | 0.051 | -0.9 |
| O=C1OC(O)CC1C1CC1 + chlorine, ClCl -> O=C1OC(O)CC1C1CC1Cl + hydrogen chloride, Cl | chlorination of a saturated carbon | -1.205 | -1.186 | 20.0 |
| COC(=O)c1cnc(S(=O)(=O)C23CNCCC2C(NC(C)=O)C3)[nH]1 + nitric acid, O[N+](=O)[O-] -> COC(=O)c1[nH]c(S(=O)(=O)C23CNCCC2C(NC(C)=O)C3)nc1[N+](=O)[O-] + water, O | nitration of the aromatic ring with nitric acid | -0.987 | -0.907 | 15.3 |
| COC(=O)c1cnc(S(=O)(=O)C23CNCCC2C(NC(C)=O)C3)[nH]1 + methane, C -> CC(=O)NC1CC2(S(=O)(=O)c3ncc(C)[nH]3)CNCCC12 + methyl formate, COC=O | exchange of groups with methane | 0.428 | 0.304 | -5.1 |
| CC(=O)c1ccc(CN)nc1 + hydrogen cyanide, C#N -> CC(O)(C#N)c1ccc(CN)nc1 | addition of hydrogen cyanide to the carbonyl group | -0.312 | 0.187 | -3.2 |
| CC(=O)c1ccc(CN)nc1 + hydrogen, [H][H] -> CC(O)c1ccc(CN)nc1 | hydrogenation of the C=O bond | -0.521 | -0.140 | 2.4 |
| C=CCC(=O)C=CC(O)SC + hydrogen, [H][H] -> C=CCC(O)C=CC(O)SC | hydrogenation of the C=O bond | -0.586 | -0.203 | 3.4 |
| C=CCC(=O)C=CC(O)SC + methane, C -> C=CCC(=O)C=C + CSC(C)O | exchange of groups with methane | 0.215 | 0.104 | -1.8 |